Bond dissociation enthalpy by substituent (calculated, isolated molecules, 298.15 K, from a machine-learned potential, ±0.4 kcal/mol)

substituent: molecule, product, bond dissociation enthalpy (kcal/mol)
4-cyanophenyl: CS(=O)CC(=S)OCc1ccc(C#N)cc1, CS(=O)CC(=S)O[CH]c1ccc(C#N)cc1 + [H], 86.6
methoxycarbonyl: COC(=O)COC(=S)CS(C)=O, COC(=O)[CH]OC(=S)CS(C)=O + [H], 93.9
amino: CS(=O)CC(=S)OCN, CS(=O)CC(=S)O[CH]N + [H], 97.1
propargyl: C#CCCOC(=S)CS(C)=O, C#CC[CH]OC(=S)CS(C)=O + [H], 99.1
H: COC(=S)CS(C)=O, [CH2]OC(=S)CS(C)=O + [H], 99.5
difluoromethyl: CS(=O)CC(=S)OCC(F)F, CS(=O)CC(=S)O[CH]C(F)F + [H], 99.9

acetoxy: CC(=O)OCC(N)O, CC(=O)OC[CH]O + [NH2], 84.9
bromo: NC(O)CBr, [NH2] + O[CH]CBr, 85.8
2-oxopropyl: CC(=O)CCC(N)O, CC(=O)CC[CH]O + [NH2], 86.0
aminomethyl: NCCC(N)O, NCC[CH]O + [NH2], 87.0
methylthio: CSCC(N)O, CSC[CH]O + [NH2], 87.2
carboxymethyl: NC(O)CCC(=O)O, [NH2] + O=C(O)CC[CH]O, 87.2
nitro: NC(O)C[N+](=O)[O-], [NH2] + O=[N+]([O-])C[CH]O, 87.2
methoxymethyl: COCCC(N)O, COCC[CH]O + [NH2], 87.4
dimethylphosphino: CP(C)CC(N)O, CP(C)C[CH]O + [NH2], 87.5
fluoromethyl: NC(O)CCF, [NH2] + O[CH]CCF, 87.8
propargyl: C#CCCC(N)O, C#CCC[CH]O + [NH2], 87.8
silyl: NC(O)C[SiH3], [NH2] + O[CH]C[SiH3], 88.0
chloro: NC(O)CCl, [NH2] + O[CH]CCl, 88.0
isopropyl: CC(C)CC(N)O, CC(C)C[CH]O + [NH2], 88.1
hydroxymethyl: NC(O)CCO, [NH2] + O[CH]CCO, 88.1
hydroxy: NC(O)CO, [NH2] + O[CH]CO, 88.2
allyl: C=CCCC(N)O, C=CCC[CH]O + [NH2], 88.2
trifluoromethyl: NC(O)CC(F)(F)F, [NH2] + O[CH]CC(F)(F)F, 88.4
vinyl: C=CCC(N)O, C=CC[CH]O + [NH2], 88.5
methoxycarbonyl: COC(=O)CC(N)O, COC(=O)C[CH]O + [NH2], 88.5
acetyl: CC(=O)CC(N)O, CC(=O)C[CH]O + [NH2], 88.5
cyclopropyl: NC(O)CC1CC1, [NH2] + O[CH]CC1CC1, 88.5
chloromethyl: NC(O)CCCl, [NH2] + O[CH]CCCl, 88.6
ethyl: CCCC(N)O, CCC[CH]O + [NH2], 88.6
cyclobutyl: NC(O)CC1CCC1, [NH2] + O[CH]CC1CCC1, 88.7
formyl: NC(O)CC=O, [NH2] + O=CC[CH]O, 88.8
methyl: CCC(N)O, CC[CH]O + [NH2], 88.8
methoxy: COCC(N)O, COC[CH]O + [NH2], 88.9
cyanomethyl: N#CCCC(N)O, N#CCC[CH]O + [NH2], 89.0
2-hydroxyethyl: NC(O)CCCO, [NH2] + O[CH]CCCO, 89.1
4-methoxyphenyl: COc1ccc(CC(N)O)cc1, COc1ccc(C[CH]O)cc1 + [NH2], 89.2
4-nitrophenyl: NC(O)Cc1ccc([N+](=O)[O-])cc1, [NH2] + O=[N+]([O-])c1ccc(C[CH]O)cc1, 89.2
4-fluorophenyl: NC(O)Cc1ccc(F)cc1, [NH2] + O[CH]Cc1ccc(F)cc1, 89.3
phenyl: NC(O)Cc1ccccc1, [NH2] + O[CH]Cc1ccccc1, 89.3
4-aminophenyl: Nc1ccc(CC(N)O)cc1, Nc1ccc(C[CH]O)cc1 + [NH2], 89.3
4-(trifluoromethyl)phenyl: NC(O)Cc1ccc(C(F)(F)F)cc1, [NH2] + O[CH]Cc1ccc(C(F)(F)F)cc1, 89.3
2-thienyl: NC(O)Cc1cccs1, [NH2] + O[CH]Cc1cccs1, 89.3
2-furyl: NC(O)Cc1ccco1, [NH2] + O[CH]Cc1ccco1, 89.5
cyano: N#CCC(N)O, N#CC[CH]O + [NH2], 90.4
dihydroxyboryl: NC(O)CB(O)O, [NH2] + O[CH]CB(O)O, 90.7